Computed conformers (isolated molecules, atoms numbered as in the SMILES, hydrogens last, machine-learned potential, ±0.1 kcal/mol):

Cc1ccc(/C=C/c2cccc(S)c2)cc1:

| conformer | shape | relative energy (kcal/mol) |
| --- | --- | --- |
| 1 | C4-C5-C6-C7 168°; C6-C7-C8-C9 169°; C11-C12-S13-H27 -177° | 0.00 |
| 2 | C4-C5-C6-C7 13°; C6-C7-C8-C9 19°; C11-C12-S13-H27 -176° | 0.05 |
| 3 | C4-C5-C6-C7 11°; C6-C7-C8-C9 11°; C11-C12-S13-H27 -6° | 0.05 |
| 4 | C4-C5-C6-C7 -13°; C6-C7-C8-C9 164°; C11-C12-S13-H27 -7° | 0.06 |
| 5 | C4-C5-C6-C7 168°; C6-C7-C8-C9 164°; C11-C12-S13-H27 -174° | 0.06 |

Cc1ccc(/C=C\c2cccc(S)c2)cc1:

| conformer | shape | relative energy (kcal/mol) |
| --- | --- | --- |
| 1 | C4-C5-C6-C7 142°; C6-C7-C8-C9 144°; C11-C12-S13-H27 -172° | 0.00 |
| 2 | C4-C5-C6-C7 -139°; C6-C7-C8-C9 -145°; C11-C12-S13-H27 169° | 0.00 |
| 3 | C4-C5-C6-C7 141°; C6-C7-C8-C9 144°; C11-C12-S13-H27 9° | 0.32 |
| 4 | C4-C5-C6-C7 -39°; C6-C7-C8-C9 -41°; C11-C12-S13-H27 -5° | 0.52 |

c1noc(/N=N/c2cscn2)n1:

| conformer | shape | relative energy (kcal/mol) |
| --- | --- | --- |
| 1 | O3-C4-N5-N6 1°; N5-N6-C7-C8 0° | 0.00 |
| 2 | O3-C4-N5-N6 -1°; N5-N6-C7-C8 180° | 0.12 |
| 3 | O3-C4-N5-N6 178°; N5-N6-C7-C8 -179° | 0.26 |

c1noc(/N=N\c2cscn2)n1:

| conformer | shape | relative energy (kcal/mol) |
| --- | --- | --- |
| 1 | O3-C4-N5-N6 119°; N5-N6-C7-C8 160° | 0.00 |
| 2 | O3-C4-N5-N6 75°; N5-N6-C7-C8 -171° | 0.22 |

CCc1nc([Si@@](CNC)(COC)COC(=O)c2ccoc2)sc1Cl:

| conformer | shape | relative energy (kcal/mol) |
| --- | --- | --- |
| 1 | C1-C2-C3-N4 75°; N4-C5-Si6-C7 159°; C5-Si6-C7-N8 50°; Si6-C7-N8-C9 -177°; C5-Si6-C10-O11 -73°; hydrogen bond N8-H···O11 2.26 Å | 0.00 |
| 2 | C1-C2-C3-N4 68°; N4-C5-Si6-C7 95°; C5-Si6-C7-N8 163°; Si6-C7-N8-C9 173°; C5-Si6-C10-O11 -51°; hydrogen bond N8-H···O16 2.14 Å | 1.00 |
| 3 | C1-C2-C3-N4 68°; N4-C5-Si6-C7 73°; C5-Si6-C7-N8 -61°; Si6-C7-N8-C9 173°; C5-Si6-C10-O11 -52° | 1.60 |
| 4 | C1-C2-C3-N4 -70°; N4-C5-Si6-C7 49°; C5-Si6-C7-N8 85°; Si6-C7-N8-C9 -175°; C5-Si6-C10-O11 -167° | 2.09 |
| 5 | C1-C2-C3-N4 68°; N4-C5-Si6-C7 -44°; C5-Si6-C7-N8 57°; Si6-C7-N8-C9 85°; C5-Si6-C10-O11 -174° | 2.54 |

NC(=O)c1nnn(C(C=O)C=O)c1S(N)(=O)=O:

| conformer | shape | relative energy (kcal/mol) |
| --- | --- | --- |
| 1 | H18-N1-C2-O3 -4°; N1-C2-C4-N5 -16°; N6-N7-C8-C9 120°; N7-C8-C9-O10 -180°; N7-C8-C11-O12 12°; hydrogen bond N15-H···O3 2.03 Å | 0.00 |
| 2 | H18-N1-C2-O3 3°; N1-C2-C4-N5 13°; N6-N7-C8-C9 90°; N7-C8-C9-O10 13°; N7-C8-C11-O12 165°; hydrogen bond N15-H···O3 1.94 Å | 1.68 |
| 3 | H18-N1-C2-O3 3°; N1-C2-C4-N5 15°; N6-N7-C8-C9 112°; N7-C8-C9-O10 -14°; N7-C8-C11-O12 22°; hydrogen bond N15-H···O3 1.99 Å | 2.45 |
| 4 | H18-N1-C2-O3 -1°; N1-C2-C4-N5 -10°; N6-N7-C8-C9 118°; N7-C8-C9-O10 -20°; N7-C8-C11-O12 -147°; hydrogen bond N15-H···O3 1.90 Å | 4.87 |